# Conformers, calculated (isolated molecules, atoms numbered as in the SMILES, hydrogens last, from a machine-learned potential, ±0.1 kcal/mol)

## CC#C[C@@H](Br)CCCN

| conformer | shape | relative energy (kcal/mol) |
| --- | --- | --- |
| 1 | C3-C4-C6-C7 58°; C4-C6-C7-C8 53°; C6-C7-C8-N9 51°; C7-C8-N9-H20 64° | 0.00 |
| 2 | C3-C4-C6-C7 58°; C4-C6-C7-C8 71°; C6-C7-C8-N9 -67°; C7-C8-N9-H20 -62° | 0.10 |
| 3 | C3-C4-C6-C7 -57°; C4-C6-C7-C8 177°; C6-C7-C8-N9 61°; C7-C8-N9-H20 65° | 0.26 |
| 4 | C3-C4-C6-C7 -56°; C4-C6-C7-C8 179°; C6-C7-C8-N9 -180°; C7-C8-N9-H20 58° | 0.52 |
| 5 | C3-C4-C6-C7 64°; C4-C6-C7-C8 -180°; C6-C7-C8-N9 -180°; C7-C8-N9-H20 -177° | 0.57 |

## O=Cc1nc(Br)c(OCBr)c(CC(=O)[C@@H]2CCCN2CO)n1

| conformer | shape | relative energy (kcal/mol) |
| --- | --- | --- |
| 1 | O1-C2-C3-N4 -175°; C5-C7-O8-C9 -71°; C7-O8-C9-Br10 -67°; C7-C11-C12-C13 71°; C11-C12-C13-O14 -138° | 0.00 |
| 2 | O1-C2-C3-N4 -178°; C5-C7-O8-C9 90°; C7-O8-C9-Br10 126°; C7-C11-C12-C13 92°; C11-C12-C13-O14 -27° | 0.78 |
| 3 | O1-C2-C3-N4 -180°; C5-C7-O8-C9 -111°; C7-O8-C9-Br10 74°; C7-C11-C12-C13 -109°; C11-C12-C13-O14 53° | 0.78 |
| 4 | O1-C2-C3-N4 -175°; C5-C7-O8-C9 60°; C7-O8-C9-Br10 39°; C7-C11-C12-C13 71°; C11-C12-C13-O14 -113°; hydrogen bond O21-H···O1 2.26 Å | 0.78 |
| 5 | O1-C2-C3-N4 1°; C5-C7-O8-C9 79°; C7-O8-C9-Br10 142°; C7-C11-C12-C13 85°; C11-C12-C13-O14 -19° | 1.96 |

## C#C/C=C\[C@@H](Cl)OC=C

| conformer | shape | relative energy (kcal/mol) |
| --- | --- | --- |
| 1 | C3-C4-C5-Cl6 109°; C4-C5-O7-C8 164°; C5-O7-C8-C9 6° | 0.00 |
| 2 | C3-C4-C5-Cl6 107°; C4-C5-O7-C8 168°; C5-O7-C8-C9 173° | 0.75 |
| 3 | C3-C4-C5-Cl6 111°; C4-C5-O7-C8 83°; C5-O7-C8-C9 -3° | 1.85 |
| 4 | C3-C4-C5-Cl6 112°; C4-C5-O7-C8 -58°; C5-O7-C8-C9 154° | 2.20 |
| 5 | C3-C4-C5-Cl6 -128°; C4-C5-O7-C8 163°; C5-O7-C8-C9 8° | 3.51 |

## NC(=O)c1cccnc1-c1ccccc1

| conformer | shape | relative energy (kcal/mol) |
| --- | --- | --- |
| 1 | H16-N1-C2-O3 -12°; N1-C2-C4-C5 133°; N8-C9-C10-C11 136° | 0.00 |
| 2 | H16-N1-C2-O3 -7°; N1-C2-C4-C5 54°; N8-C9-C10-C11 -138° | 2.64 |